Geometry and vibrations (calculated, isolated molecules, Å, at the energy minimum)

**CO/C=C\C=C/c1ccc(Cl)cc1, C11H11ClO**

Frequencies (harmonic, cm-1): 31, 41, 57, 87, 114, 148, 179, 200, 275, 314, 352, 373, 394, 418, 478, 567, 581, 640, 673, 716, 772, 774, 794, 815, 844, 865, 935, 961, 969, 989, 1000, 1034, 1099, 1120, 1123, 1159, 1184, 1197, 1206, 1222, 1262, 1297, 1310, 1332, 1389, 1426, 1464, 1495, 1505, 1514, 1530, 1606, 1638, 1652, 1698, 3025, 3094, 3154, 3157, 3161, 3181, 3183, 3195, 3210, 3212, 3214
Zero-point energy: 119.5 kcal/mol
Entropy at 298.15 K (vibrations below 60 cm^-1 counted as 60): 475.7 J/(mol K)
Rotational constants (GHz): 2.316, 0.225, 0.210

24
CO/C=C\C=C/c1ccc(Cl)cc1 C11H11ClO
C -0.4310 3.7460 -3.1720
O 0.1292 2.6453 -2.4751
C -0.5870 2.2505 -1.3952
C -0.3571 1.0826 -0.7756
C 0.5977 0.1066 -1.2582
C 0.9586 -1.0402 -0.6494
C 0.5437 -1.5139 0.6774
C 0.3993 -0.6591 1.7753
C 0.0170 -1.1455 3.0192
C -0.2202 -2.5040 3.1746
Cl -0.6947 -3.1161 4.7239
C -0.0659 -3.3817 2.1098
C 0.3223 -2.8815 0.8751
H 0.2850 4.0279 -3.9363
H -1.3752 3.4675 -3.6416
H -0.5941 4.5893 -2.4990
H -1.3408 2.9470 -1.0455
H -0.9529 0.8691 0.0991
H 1.0228 0.3106 -2.2325
H 1.6078 -1.7125 -1.1981
H 0.6169 0.3935 1.6640
H -0.0840 -0.4824 3.8658
H -0.2444 -4.4372 2.2513
H 0.4469 -3.5619 0.0431

**CO/C=C\C=C/c1ccc([N+](=O)[O-])cc1, C11H11NO3**

Frequencies (harmonic, cm-1): 28, 39, 54, 55, 88, 111, 145, 174, 190, 257, 292, 344, 366, 383, 421, 460, 524, 560, 578, 636, 664, 702, 745, 772, 786, 794, 814, 855, 870, 890, 937, 962, 989, 1001, 1004, 1034, 1100, 1123, 1134, 1160, 1184, 1199, 1208, 1225, 1267, 1300, 1330, 1344, 1384, 1391, 1432, 1466, 1497, 1506, 1514, 1534, 1578, 1636, 1644, 1655, 1697, 3028, 3099, 3158, 3159, 3164, 3183, 3189, 3205, 3215, 3234, 3235
Zero-point energy: 127.1 kcal/mol
Entropy at 298.15 K (vibrations below 60 cm^-1 counted as 60): 503.7 J/(mol K)
Rotational constants (GHz): 1.924, 0.202, 0.186

26
CO/C=C\C=C/c1ccc([N+](=O)[O-])cc1 C11H11NO3
C 2.5749 2.1356 4.1805
O 2.2917 1.2551 3.1037
C 1.1233 1.5084 2.4724
C 0.7875 0.9038 1.3216
C 1.6778 0.0085 0.6148
C 1.3956 -0.7216 -0.4832
C 0.0976 -0.8575 -1.1526
C 0.0622 -0.9869 -2.5472
C -1.1369 -1.1241 -3.2276
C -2.3136 -1.1468 -2.4943
N -3.5877 -1.2937 -3.2035
O -4.6128 -1.2942 -2.5366
O -3.5499 -1.4059 -4.4207
C -2.3213 -1.0498 -1.1115
C -1.1119 -0.9090 -0.4474
H 3.4663 1.7558 4.6672
H 2.7597 3.1462 3.8152
H 1.7500 2.1505 4.8943
H 0.4619 2.2150 2.9608
H -0.1786 1.1491 0.9073
H 2.6921 -0.0331 0.9906
H 2.2147 -1.2540 -0.9519
H 0.9898 -0.9689 -3.1028
H -1.1743 -1.2137 -4.3016
H -3.2579 -1.0977 -0.5791
H -1.1002 -0.8710 0.6318

**CO/C=C/C=C/c1ccccc1, C11H12O**

Frequencies (harmonic, cm-1): 20, 54, 70, 134, 181, 189, 261, 284, 308, 360, 377, 408, 476, 517, 589, 628, 673, 700, 759, 826, 850, 850, 869, 923, 940, 982, 985, 995, 1004, 1016, 1050, 1100, 1170, 1177, 1184, 1192, 1202, 1238, 1246, 1284, 1316, 1331, 1346, 1362, 1383, 1476, 1485, 1503, 1516, 1532, 1624, 1648, 1668, 1696, 3024, 3092, 3138, 3153, 3165, 3171, 3181, 3190, 3192, 3195, 3198, 3208
Zero-point energy: 125.6 kcal/mol
Entropy at 298.15 K (vibrations below 60 cm^-1 counted as 60): 442.4 J/(mol K)
Rotational constants (GHz): 3.952, 0.297, 0.277

24
CO/C=C/C=C/c1ccccc1 C11H12O
C -1.6808 4.4569 1.2727
O -1.0240 4.4182 0.0192
C -0.5475 3.2140 -0.3580
C -0.6212 2.0533 0.3150
C -0.0621 0.8352 -0.2285
C -0.1130 -0.3516 0.4022
C 0.4223 -1.6234 -0.0831
C 0.2528 -2.7684 0.7020
C 0.7367 -4.0040 0.2895
C 1.4036 -4.1206 -0.9233
C 1.5821 -2.9890 -1.7161
C 1.0991 -1.7569 -1.3027
H -1.9963 5.4837 1.4190
H -2.5506 3.7979 1.2732
H -1.0019 4.1601 2.0738
H -0.0658 3.2772 -1.3244
H -1.1042 1.9961 1.2808
H 0.4142 0.9129 -1.1998
H -0.6000 -0.3928 1.3715
H -0.2675 -2.6838 1.6475
H 0.5918 -4.8737 0.9150
H 1.7808 -5.0792 -1.2498
H 2.1005 -3.0691 -2.6614
H 1.2510 -0.8930 -1.9343

**CO/C=C/C=C\c1ccccc1, C11H12O**

Frequencies (harmonic, cm-1): 37, 64, 71, 151, 169, 211, 266, 291, 333, 341, 414, 443, 500, 554, 611, 628, 692, 713, 744, 784, 833, 850, 865, 938, 952, 982, 991, 997, 1006, 1017, 1049, 1098, 1113, 1172, 1183, 1197, 1199, 1221, 1250, 1265, 1306, 1325, 1356, 1362, 1447, 1474, 1482, 1503, 1515, 1531, 1620, 1644, 1657, 1695, 3024, 3093, 3144, 3163, 3165, 3174, 3180, 3190, 3194, 3197, 3207, 3216
Zero-point energy: 125.9 kcal/mol
Entropy at 298.15 K (vibrations below 60 cm^-1 counted as 60): 438.3 J/(mol K)
Rotational constants (GHz): 1.871, 0.449, 0.383

24
CO/C=C/C=C\c1ccccc1 C11H12O
C -2.3244 -2.7516 -0.9805
O -1.6483 -3.5747 -0.0473
C -0.6114 -3.0039 0.5979
C -0.1436 -1.7527 0.4528
C 1.0122 -1.3117 1.2087
C 1.5671 -0.0847 1.1992
C 1.0798 1.1017 0.4797
C 2.0022 1.9601 -0.1290
C 1.5826 3.0919 -0.8155
C 0.2279 3.3987 -0.8938
C -0.6987 2.5698 -0.2710
C -0.2774 1.4342 0.4115
H -3.1245 -3.3557 -1.3936
H -1.6501 -2.4333 -1.7770
H -2.7411 -1.8714 -0.4879
H -0.1629 -3.6998 1.2942
H -0.5947 -1.0697 -0.2508
H 1.5004 -2.0713 1.8097
H 2.4892 0.0504 1.7519
H 3.0573 1.7266 -0.0675
H 2.3118 3.7357 -1.2867
H -0.1003 4.2815 -1.4238
H -1.7516 2.8134 -0.3053
H -1.0015 0.8166 0.9242

**CO/C=C\C=C/c1ccccc1, C11H12O**

Frequencies (harmonic, cm-1): 28, 39, 50, 103, 138, 174, 198, 243, 354, 366, 413, 448, 485, 580, 624, 635, 709, 736, 768, 784, 793, 827, 862, 930, 941, 960, 992, 999, 1006, 1017, 1049, 1095, 1108, 1160, 1172, 1184, 1199, 1207, 1224, 1266, 1298, 1328, 1356, 1390, 1461, 1478, 1497, 1506, 1513, 1532, 1619, 1643, 1655, 1699, 3024, 3093, 3152, 3159, 3163, 3173, 3181, 3182, 3191, 3199, 3207, 3215
Zero-point energy: 125.5 kcal/mol
Entropy at 298.15 K (vibrations below 60 cm^-1 counted as 60): 448.4 J/(mol K)
Rotational constants (GHz): 3.117, 0.354, 0.328

24
CO/C=C\C=C/c1ccccc1 C11H12O
C -3.4624 1.8668 -2.9450
O -2.5992 0.9221 -2.3356
C -1.6615 1.4721 -1.5259
C -0.7825 0.7261 -0.8394
C -0.7274 -0.7182 -0.9303
C 0.0800 -1.5415 -0.2325
C 1.0292 -1.1768 0.8284
C 2.2549 -1.8489 0.9008
C 3.1869 -1.5366 1.8812
C 2.9038 -0.5534 2.8243
C 1.6784 0.1026 2.7825
C 0.7481 -0.2072 1.7971
H -4.1148 1.3108 -3.6097
H -2.8938 2.5971 -3.5226
H -4.0629 2.3837 -2.1950
H -1.6594 2.5547 -1.4707
H -0.0666 1.2567 -0.2302
H -1.3754 -1.1659 -1.6729
H 0.0638 -2.5927 -0.4962
H 2.4773 -2.6151 0.1695
H 4.1316 -2.0612 1.9116
H 3.6257 -0.3103 3.5908
H 1.4406 0.8508 3.5259
H -0.2145 0.2842 1.7942